Effects of one substituent, calculated (gas phase, 298.15 K, machine-learned potential, ±0.5 kcal/mol)

Bond dissociation enthalpy:

substituent: molecule, product, bond dissociation enthalpy (kcal/mol)
diazomethyl: CC(C=[N+]=[N-])CC=O, C[CH]C=[N+]=[N-] + [CH2]C=O, 56.1
vinyl: C=CC(C)CC=O, C=C[CH]C + [CH2]C=O, 66.8
phenyl: CC(CC=O)c1ccccc1, C[CH]c1ccccc1 + [CH2]C=O, 69.6
ethynyl: C#CC(C)CC=O, C#C[CH]C + [CH2]C=O, 70.7
formyl: CC(C=O)CC=O, C[CH]C=O + [CH2]C=O, 72.6
cyano: CC(C#N)CC=O, C[CH]C#N + [CH2]C=O, 74.0
dimethylamino: CC(CC=O)N(C)C, C[CH]N(C)C + [CH2]C=O, 74.3
acetyl: CC(=O)C(C)CC=O, C[CH]C(C)=O + [CH2]C=O, 74.8
methylthio: CSC(C)CC=O, C[CH]SC + [CH2]C=O, 75.2
carboxy: CC(CC=O)C(=O)O, C[CH]C(=O)O + [CH2]C=O, 75.9
methoxycarbonyl: COC(=O)C(C)CC=O, C[CH]C(=O)OC + [CH2]C=O, 76.3
mercapto: CC(S)CC=O, C[CH]S + [CH2]C=O, 77.1
amino: CC(N)CC=O, C[CH]N + [CH2]C=O, 77.3
carbamoyl: CC(CC=O)C(N)=O, C[CH]C(N)=O + [CH2]C=O, 77.7
acetamido: CC(=O)NC(C)CC=O, C[CH]NC(C)=O + [CH2]C=O, 77.7
nitroamino: CC(CC=O)N[N+](=O)[O-], C[CH]N[N+](=O)[O-] + [CH2]C=O, 78.0
methoxy: COC(C)CC=O, C[CH]OC + [CH2]C=O, 78.4
nitro: CC(CC=O)[N+](=O)[O-], C[CH][N+](=O)[O-] + [CH2]C=O, 79.1
tert-butyl: CC(CC=O)C(C)(C)C, C[CH]C(C)(C)C + [CH2]C=O, 79.8
cyclopropyl: CC(CC=O)C1CC1, C[CH]C1CC1 + [CH2]C=O, 80.1
isopropyl: CC(C)C(C)CC=O, C[CH]C(C)C + [CH2]C=O, 80.2
chloro: CC(Cl)CC=O, C[CH]Cl + [CH2]C=O, 80.6
ethyl: CCC(C)CC=O, C[CH]CC + [CH2]C=O, 80.8
methyl: CC(C)CC=O, C[CH]C + [CH2]C=O, 81.2
bromo: CC(Br)CC=O, C[CH]Br + [CH2]C=O, 81.6
hydroxy: CC(O)CC=O, C[CH]O + [CH2]C=O, 81.6
acetoxy: CC(=O)OC(C)CC=O, C[CH]OC(C)=O + [CH2]C=O, 81.8
H: CCCC=O, [CH2]C + [CH2]C=O, 82.2
benzyl: CC(CC=O)Cc1ccccc1, C[CH]Cc1ccccc1 + [CH2]C=O, 82.3
aminomethyl: CC(CN)CC=O, C[CH]CN + [CH2]C=O, 82.8
hydroxymethyl: CC(CO)CC=O, C[CH]CO + [CH2]C=O, 82.8
phosphono: CC(CC=O)P(=O)(O)O, C[CH]P(=O)(O)O + [CH2]C=O, 83.0
methylsulfonyl: CC(CC=O)S(C)(=O)=O, C[CH]S(C)(=O)=O + [CH2]C=O, 83.4
trifluoromethyl: CC(CC=O)C(F)(F)F, C[CH]C(F)(F)F + [CH2]C=O, 83.5
fluoro: CC(F)CC=O, C[CH]F + [CH2]C=O, 83.8

Proton affinity:

substituent: molecule, product, proton affinity (kcal/mol)
nitro: CCc1cc([N+](=O)[O-])n[nH]1, CCc1cc([N+](=O)[O-])[nH+][nH]1, 204.1
cyano: CCc1cc(C#N)n[nH]1, CCc1cc(C#N)[nH+][nH]1, 204.8
trifluoromethyl: CCc1cc(C(F)(F)F)n[nH]1, CCc1cc(C(F)(F)F)[nH+][nH]1, 208.9
methylsulfonyl: CCc1cc(S(C)(=O)=O)n[nH]1, CCc1cc(S(C)(=O)=O)[nH+][nH]1, 211.4
fluoro: CCc1cc(F)n[nH]1, CCc1cc(F)[nH+][nH]1, 212.1
formyl: CCc1cc(C=O)n[nH]1, CCc1cc(C=O)[nH+][nH]1, 212.6
chloro: CCc1cc(Cl)n[nH]1, CCc1cc(Cl)[nH+][nH]1, 214.2
carboxy: CCc1cc(C(=O)O)n[nH]1, CCc1cc(C(=O)O)[nH+][nH]1, 215.0
bromo: CCc1cc(Br)n[nH]1, CCc1cc(Br)[nH+][nH]1, 215.2
carbamoyl: CCc1cc(C(N)=O)n[nH]1, CCc1cc(C(N)=O)[nH+][nH]1, 216.4
acetyl: CCc1cc(C(C)=O)n[nH]1, CCc1cc(C(C)=O)[nH+][nH]1, 216.8
ethynyl: C#Cc1cc(CC)[nH]n1, C#Cc1cc(CC)[nH][nH+]1, 218.7
mercapto: CCc1cc(S)n[nH]1, CCc1cc(S)[nH+][nH]1, 218.8
hydroxy: CCc1cc(O)n[nH]1, CCc1cc(O)[nH+][nH]1, 219.4
methoxycarbonyl: CCc1cc(C(=O)OC)n[nH]1, CCc1cc(C(=O)OC)[nH+][nH]1, 219.5
H: CCc1ccn[nH]1, CCc1cc[nH+][nH]1, 219.7
vinyl: C=Cc1cc(CC)[nH]n1, C=Cc1cc(CC)[nH][nH+]1, 222.3
methylthio: CCc1cc(SC)n[nH]1, CCc1cc(SC)[nH+][nH]1, 222.5
methoxy: CCc1cc(OC)n[nH]1, CCc1cc(OC)[nH+][nH]1, 223.1
acetoxy: CCc1cc(OC(C)=O)n[nH]1, CCc1cc(OC(C)=O)[nH+][nH]1, 224.6
phenyl: CCc1cc(-c2ccccc2)n[nH]1, CCc1cc(-c2ccccc2)[nH+][nH]1, 224.6
cyclopropyl: CCc1cc(C2CC2)n[nH]1, CCc1cc(C2CC2)[nH+][nH]1, 225.1
hydroxymethyl: CCc1cc(CO)n[nH]1, CCc1cc(CO)[nH+][nH]1, 225.6
isopropyl: CCc1cc(C(C)C)n[nH]1, CCc1cc(C(C)C)[nH+][nH]1, 225.8
amino: CCc1cc(N)n[nH]1, CCc1cc(N)[nH+][nH]1, 226.1
tert-butyl: CCc1cc(C(C)(C)C)n[nH]1, CCc1cc(C(C)(C)C)[nH+][nH]1, 227.0
benzyl: CCc1cc(Cc2ccccc2)n[nH]1, CCc1cc(Cc2ccccc2)[nH+][nH]1, 228.6
acetamido: CCc1cc(NC(C)=O)n[nH]1, CCc1cc(NC(C)=O)[nH+][nH]1, 228.7
aminomethyl: CCc1cc(CN)n[nH]1, CCc1cc(CN)[nH+][nH]1, 230.1
dimethylamino: CCc1cc(N(C)C)n[nH]1, CCc1cc(N(C)C)[nH+][nH]1, 231.3

substituent: molecule, product, proton affinity (kcal/mol)
carboxy: N=C(CCl)C(=O)O, [NH2+]=C(CCl)C(=O)O, 206.0
methylsulfinyl: CS(=O)C(=N)CCl, CS(=O)C(=[NH2+])CCl, 210.7
H: N=CCCl, [NH2+]=CCCl, 212.2
hydroxy: N=C(O)CCl, [NH2+]=C(O)CCl, 212.9
ethynyl: C#CC(=N)CCl, C#CC(=[NH2+])CCl, 215.4
methoxy: COC(=N)CCl, COC(=[NH2+])CCl, 217.7
vinyl: C=CC(=N)CCl, C=CC(=[NH2+])CCl, 220.4
ethyl: CCC(=N)CCl, CCC(=[NH2+])CCl, 221.5
phenyl: N=C(CCl)c1ccccc1, [NH2+]=C(CCl)c1ccccc1, 224.6
dimethylphosphino: CP(C)C(=N)CCl, CP(C)C(=[NH2+])CCl, 225.3